Conformers (computed, gas phase, atoms numbered as in the SMILES, hydrogens last, machine-learned potential, ±0.1 kcal/mol):

CC(C)[C@@H]1C[C@@](C#N)(N(C)[C@@H]2C[C@H]2N(C)CCO)C[C@H]1CO:

conformer: shape, ΔE (kcal/mol)
- 1: C1-C2-C4-C5 -175°; C5-C6-N9-C10 -172°; C6-N9-C11-C12 -86°; C12-C13-N14-C15 -90°; C13-N14-C16-C17 60°; hydrogen bond O18-H···O22 1.99 Å; hydrogen bond O22-H···N9 1.74 Å, 0.00
- 2: C1-C2-C4-C5 -65°; C5-C6-N9-C10 178°; C6-N9-C11-C12 -72°; C12-C13-N14-C15 154°; C13-N14-C16-C17 160°; hydrogen bond O18-H···N14 2.22 Å, 3.53
- 3: C1-C2-C4-C5 -63°; C5-C6-N9-C10 171°; C6-N9-C11-C12 157°; C12-C13-N14-C15 59°; C13-N14-C16-C17 -62°, 6.18
- 4: C1-C2-C4-C5 52°; C5-C6-N9-C10 -58°; C6-N9-C11-C12 -92°; C12-C13-N14-C15 144°; C13-N14-C16-C17 -87°; hydrogen bond O18-H···N14 2.23 Å, 6.52
- 5: C1-C2-C4-C5 57°; C5-C6-N9-C10 -60°; C6-N9-C11-C12 159°; C12-C13-N14-C15 150°; C13-N14-C16-C17 66°, 7.61

CC(C)[C@@H]1C[C@@](C#N)(N(C)[C@H]2C[C@H]2N(C)CCO)C[C@H]1CO:

- 1: C1-C2-C4-C5 -169°; C5-C6-N9-C10 -68°; C6-N9-C11-C12 -173°; C12-C13-N14-C15 4°; C13-N14-C16-C17 -173°; hydrogen bond O18-H···O22 1.93 Å; hydrogen bond O22-H···N14 1.95 Å, 0.00
- 2: C1-C2-C4-C5 61°; C5-C6-N9-C10 -63°; C6-N9-C11-C12 172°; C12-C13-N14-C15 -71°; C13-N14-C16-C17 -138°; hydrogen bond O18-H···N9 2.18 Å; hydrogen bond O18-H···N14 2.30 Å, 1.61
- 3: C1-C2-C4-C5 59°; C5-C6-N9-C10 170°; C6-N9-C11-C12 85°; C12-C13-N14-C15 -65°; C13-N14-C16-C17 -151°, 6.57
- 4: C1-C2-C4-C5 -68°; C5-C6-N9-C10 -64°; C6-N9-C11-C12 -165°; C12-C13-N14-C15 20°; C13-N14-C16-C17 59°, 7.40
- 5: C1-C2-C4-C5 172°; C5-C6-N9-C10 169°; C6-N9-C11-C12 74°; C12-C13-N14-C15 151°; C13-N14-C16-C17 -85°, 8.38

C[C@@H](O)CCC(F)(F)F:

- 1: C1-C2-O3-H14 -55°; C1-C2-C4-C5 -180°; C2-C4-C5-C6 -177°; C4-C5-C6-F7 -180°, 0.00
- 2: C1-C2-O3-H14 52°; C1-C2-C4-C5 178°; C2-C4-C5-C6 178°; C4-C5-C6-F7 60°, 0.41
- 3: C1-C2-O3-H14 -62°; C1-C2-C4-C5 -178°; C2-C4-C5-C6 -75°; C4-C5-C6-F7 66°, 0.70
- 4: C1-C2-O3-H14 -57°; C1-C2-C4-C5 -63°; C2-C4-C5-C6 -178°; C4-C5-C6-F7 60°, 0.88
- 5: C1-C2-O3-H14 -55°; C1-C2-C4-C5 64°; C2-C4-C5-C6 174°; C4-C5-C6-F7 60°, 1.44